Proton affinities, calculated (gas phase, 298.15 K, machine-learned potential, ±2 kJ/mol)

N#CCC=Cc1cccc(N)c1:

ion formed	atom	proton affinity (kJ/mol)
N#CCC=Cc1cccc([NH3+])c1	N	897
[NH+]#CCC=Cc1cccc(N)c1	N	808

N#CCC=Cc1cccc(S)c1:

ion formed	atom	proton affinity (kJ/mol)
[NH+]#CCC=Cc1cccc(S)c1	N	800
N#CCC=Cc1cccc([SH2+])c1	S	790

N#Cc1cccc(C=CCC(F)(F)F)c1:

ion formed	atom	proton affinity (kJ/mol)
[NH+]#Cc1cccc(C=CCC(F)(F)F)c1	N	812

N#Cc1cccc(C=CCC(N)=O)c1:

ion formed	atom	proton affinity (kJ/mol)
N#Cc1cccc(C=CCC(N)=[OH+])c1	O	879
[NH+]#Cc1cccc(C=CCC(N)=O)c1	N	842

N#Cc1cccc(C=CCCN)c1:

ion formed	atom	proton affinity (kJ/mol)
N#Cc1cccc(C=CCC[NH3+])c1	N	916
[NH+]#Cc1cccc(C=CCCN)c1	N	829

N#Cc1cccc(C=CCCl)c1:

ion formed	atom	proton affinity (kJ/mol)
[NH+]#Cc1cccc(C=CCCl)c1	N	816

N#Cc1cccc(C=CCN)c1:

ion formed	atom	proton affinity (kJ/mol)
N#Cc1cccc(C=CC[NH3+])c1	N	902
[NH+]#Cc1cccc(C=CCN)c1	N	829

N#Cc1cccc(C=CCO)c1:

ion formed	atom	proton affinity (kJ/mol)
[NH+]#Cc1cccc(C=CCO)c1	N	827
N#Cc1cccc(C=CC[OH2+])c1	O	783

N#Cc1cccc(C=CC[N+](=O)[O-])c1:

ion formed	atom	proton affinity (kJ/mol)
[NH+]#Cc1cccc(C=CC[N+](=O)[O-])c1	N	807

NC(=O)CC=Cc1cccc(-c2ccccc2)c1:

ion formed	atom	proton affinity (kJ/mol)
NC(=[OH+])CC=Cc1cccc(-c2ccccc2)c1	O	903

NC(=O)CC=Cc1cccc(C(=O)O)c1:

ion formed	atom	proton affinity (kJ/mol)
NC(=[OH+])CC=Cc1cccc(C(=O)O)c1	O	913
NC(=O)CC=Cc1cccc(C(O)=[OH+])c1	O	908

NC(=O)CC=Cc1cccc(C(F)(F)F)c1:

ion formed	atom	proton affinity (kJ/mol)
NC(=[OH+])CC=Cc1cccc(C(F)(F)F)c1	O	879